Relaxed molecules: computed positions (pm); atoms in no particular order

7
C3H2Cl2
C 54.2 34.0 76.7
H 112.9 122.2 53.5
C -67.0 -60.6 -139.7
C -11.7 -17.7 -41.8
Cl -64.1 82.2 202.1
H 118.4 -41.2 121.6
Cl -142.7 -119.0 -272.3

Bonds of each atom but hydrogen, with their lengths:
C1: H2 108.5, C4 145.1, Cl5 179.0, H6 108.6
C3: C4 120.3, Cl7 163.5
C4: C1 145.1, C3 120.3
Cl5: C1 179.0
Cl7: C3 163.5

Triple bond: C3#C4

SMILES: ClC#CCCl

Atoms in the order of the SMILES: Cl7, C3, C4, C1, Cl5


17
C7H10
H 82.2 -72.2 148.5
H -49.4 23.1 -229.0
H 142.2 167.0 -235.7
C 165.7 62.5 -52.7
H 313.6 158.7 -167.9
C 27.4 22.4 -29.3
C -0.6 -48.9 82.3
C -129.8 -98.8 124.6
C -146.7 -168.4 237.9
H -243.9 -204.8 267.8
H -63.0 -190.0 303.0
C -75.0 63.2 -130.8
H -216.0 -79.1 62.3
H -77.9 171.9 -140.2
C 209.1 133.2 -157.9
H -174.8 29.0 -105.2
H 237.2 31.2 22.5

Bonds of each atom but hydrogen, with their lengths:
C4: C6 145.9, C15 134.0, H17 108.4
C6: C4 145.9, C7 135.4, C12 149.8
C7: H1 108.5, C6 135.4, C8 144.8
C8: C7 144.8, C9 134.0, H13 108.2
C9: C8 134.0, H10 108.0, H11 108.2
C12: H2 109.1, C6 149.8, H14 109.1, H16 108.6
C15: H3 108.0, C4 134.0, H5 108.0

Double bonds: C4=C15, C6=C7, C8=C9

C7=C6 E: C8 and C4 on opposite sides

SMILES: C=C/C=C(\C)C=C

Atoms in the order of the SMILES: C9, C8, C7, C6, C12, C4, C15


26
C9H15FO
C 111.3 90.7 14.3
H 80.4 -111.5 78.4
C -231.4 102.8 -143.1
H 240.7 -117.6 -113.1
H 183.4 171.8 18.5
H -260.9 192.7 -88.9
H -115.9 -71.3 131.9
C -89.7 -100.3 -146.2
C 209.7 -15.7 218.6
H -320.3 41.8 -158.6
H 253.3 -106.7 259.0
C 270.8 -92.2 -10.0
H 283.5 64.2 222.8
H -274.6 -76.8 54.4
H -45.9 -72.5 -242.1
H -19.1 -164.7 -94.1
C -185.8 -15.3 70.2
H -179.7 -158.8 -165.6
C 160.0 -37.1 77.1
C -5.5 115.4 -45.5
H -215.1 73.3 126.5
F 102.4 20.2 298.9
O 385.0 -105.8 26.7
H -17.9 216.0 -84.4
H -193.3 132.9 -240.8
C -125.7 24.5 -65.0

Bonds of each atom but hydrogen, with their lengths:
C1: H5 108.6, C19 150.5, C20 133.5
C3: H6 109.0, H10 108.9, H25 109.1, C26 153.0
C8: H15 109.0, H16 108.8, H18 109.1, C26 153.2
C9: H11 108.7, H13 108.8, C19 151.5, F22 138.7
C12: H4 110.4, C19 151.3, O23 120.7
C17: H7 108.8, H14 109.2, H21 109.0, C26 153.2
C19: C1 150.5, H2 109.0, C9 151.5, C12 151.3
C20: C1 133.5, H24 108.6, C26 152.0
F22: C9 138.7
O23: C12 120.7
C26: C3 153.0, C8 153.2, C17 153.2, C20 152.0

Double bonds: C1=C20, C12=O23

C19 [C@@H]: H2, C12, C9 clockwise seen from C1
C20=C1 Z: C26 and C19 on the same side

SMILES: CC(C)(C)/C=C\[C@@H](C=O)CF

Atoms in the order of the SMILES: C3, C26, C17, C8, C20, C1, C19, C12, O23, C9, F22


29
C12H15NS
C 255.5 222.9 -106.9
C -276.8 126.2 129.8
C 162.0 240.4 -13.8
H -382.5 190.3 -52.2
H -49.4 -274.2 -255.8
H -359.9 105.5 195.4
C -144.6 -170.3 -102.0
C -53.8 145.6 66.1
H 127.1 340.2 10.0
C 83.9 -277.5 -80.7
H 292.4 124.5 -131.5
H -231.6 -147.7 -162.0
H -143.0 -134.1 -0.1
C 115.5 -109.1 101.7
H 82.4 -310.2 140.0
N 137.5 -1.4 16.1
C -43.3 -240.2 -152.9
C 96.3 129.8 64.3
C -291.3 169.8 1.2
S -140.0 194.9 -74.5
H 96.6 -385.8 -87.7
H -106.8 77.9 263.7
H 102.2 -18.7 -77.1
C -140.2 112.3 166.9
H 129.8 136.8 168.3
H 168.1 -235.4 -136.9
C 92.7 -235.3 63.0
H 123.9 -85.1 206.9
H 297.4 307.7 -159.2

Bonds of each atom but hydrogen, with their lengths:
C1: C3 133.1, H11 107.9, H29 108.1
C2: H6 107.9, C19 136.6, C24 142.2
C3: C1 133.1, H9 108.4, C18 150.5
C7: H12 108.1, H13 108.2, C17 133.2
C8: C18 150.9, S20 172.1, C24 136.9
C10: C17 150.9, H21 109.3, H26 109.6, C27 150.0
C14: N16 139.3, C27 134.0, H28 108.2
N16: C14 139.3, C18 145.7, H23 101.2
C17: H5 108.5, C7 133.2, C10 150.9
C18: C3 150.5, C8 150.9, N16 145.7, H25 109.5
C19: C2 136.6, H4 107.7, S20 171.0
S20: C8 172.1, C19 171.0
C24: C2 142.2, C8 136.9, H22 108.0
C27: C10 150.0, C14 134.0, H15 107.9

Double bonds: C1=C3, C7=C17, C14=C27
Aromatic bonds: C2:C19, C2:C24, C8:S20, C8:C24, C19:S20

C18 [C@@H]: H25, C3, C8 clockwise seen from N16
C27=C14 Z: C10 and N16 on the same side

SMILES: C=CC/C=C\N[C@@H](C=C)c1cccs1

Atoms in the order of the SMILES: C7, C17, C10, C27, C14, N16, C18, C3, C1, C8, C24, C2, C19, S20


22
C8H12OSi
H 345.8 70.8 193.2
C 314.5 91.1 91.7
C -117.9 -92.6 -253.3
H -251.3 -158.4 214.3
C 188.3 69.1 52.6
C 87.1 18.9 144.3
H -246.0 70.5 287.7
H -84.1 -85.5 372.5
H 44.0 39.3 -327.4
C -103.9 3.4 -18.0
H -82.7 -177.8 -309.5
C -42.4 -8.5 117.0
C -32.0 -47.7 -137.5
Si -163.6 -46.9 254.0
H 120.8 7.8 247.1
H 388.6 129.9 23.3
H 159.2 91.7 -49.2
H 60.4 -100.4 -120.0
O -216.7 49.6 -27.2
H -100.2 126.5 -254.9
H -224.3 -86.0 -236.8
C -43.2 35.3 -264.1

Bonds of each atom but hydrogen, with their lengths:
C2: H1 108.1, C5 133.9, H16 108.1
C3: H11 108.0, C13 151.0, H21 107.9, C22 148.5
C5: C2 133.9, C6 145.5, H17 108.3
C6: C5 145.5, C12 135.2, H15 108.8
C10: C12 148.8, C13 148.5, O19 122.2
C12: C6 135.2, C10 148.8, Si14 186.9
C13: C3 151.0, C10 148.5, H18 107.8, C22 151.8
Si14: H4 147.3, H7 147.3, H8 147.8, C12 186.9
O19: C10 122.2
C22: C3 148.5, H9 107.8, C13 151.8, H20 107.9

Double bonds: C2=C5, C6=C12, C10=O19

C6=C12 E: C5 and Si14 on opposite sides

SMILES: C=C/C=C(/[SiH3])C(=O)C1CC1

Atoms in the order of the SMILES: C2, C5, C6, C12, Si14, C10, O19, C13, C22, C3


18
C5H10N2O
C -143.5 173.7 -64.9
H -290.3 96.7 64.7
H 98.1 -288.1 68.4
N -212.0 66.3 9.0
H -141.2 266.6 -6.9
H 179.8 -284.9 -89.7
C 118.3 -227.9 -20.7
H 92.9 -89.3 194.6
N -117.8 5.4 92.8
C 121.7 -31.1 106.5
H 192.4 46.3 136.3
H 22.9 -203.9 -68.4
O 191.0 -111.4 12.8
C -0.6 30.4 47.2
C -2.9 115.9 -76.9
H 7.6 52.5 -165.3
H -192.2 191.9 -160.2
H 75.9 190.8 -79.5

Bonds of each atom but hydrogen, with their lengths:
C1: N4 147.3, H5 109.5, C15 152.5, H17 108.6
N4: C1 147.3, H2 100.8, N9 140.0
C7: H3 109.4, H6 108.6, H12 109.3, O13 141.3
N9: N4 140.0, C14 128.2
C10: H8 109.4, H11 109.0, O13 141.5, C14 149.2
O13: C7 141.3, C10 141.5
C14: N9 128.2, C10 149.2, C15 150.7
C15: C1 152.5, C14 150.7, H16 109.3, H18 108.7

Double bond: N9=C14

SMILES: COCC1=NNCC1

Atoms in the order of the SMILES: C7, O13, C10, C14, N9, N4, C1, C15